**Bond dissociation enthalpies (calculated, gas phase, 298.15 K, some bonds left out, ±2 kJ/mol)**

COC(=O)C1CC(N)CCN(C)C1:

bond	radicals formed	bond dissociation enthalpy (kJ/mol)
C-O	methoxy radical (C[O]) + CN1CCC(N)CC([C]=O)C1	419.6
N-H	COC(=O)C1CC([NH])CCN(C)C1 + hydrogen atom ([H])	417.5
C-H	[CH2]OC(=O)C1CC(N)CCN(C)C1 + hydrogen atom ([H])	415.7
C-H	COC(=O)C1[CH]C(N)CCN(C)C1 + hydrogen atom ([H])	415.6
C-H	COC(=O)C1CC(N)[CH]CN(C)C1 + hydrogen atom ([H])	406.7
C-H	[CH2]N1CCC(N)CC(C(=O)OC)C1 + hydrogen atom ([H])	384.2
C-H	COC(=O)C1C[C](N)CCN(C)C1 + hydrogen atom ([H])	383.3
C-H	COC(=O)C1[CH]N(C)CCC(N)C1 + hydrogen atom ([H])	382.3
C-C	CO[C]=O + CN1C[CH]CC(N)CC1	377.5
C-H	COC(=O)C1CC(N)C[CH]N(C)C1 + hydrogen atom ([H])	374.7
C-H	COC(=O)[C]1CC(N)CCN(C)C1 + hydrogen atom ([H])	366.0
C-O	methyl radical ([CH3]) + CN1CCC(N)CC(C([O])=O)C1	365.0
C-N	COC(=O)C1C[CH]CCN(C)C1 + amino radical ([NH2])	357.8
C-N	COC(=O)C1C[N]CCC(N)C1 + methyl radical ([CH3])	332.6

CCC(=O)C=C(O)C(F)(F)F:

bond	radicals formed	bond dissociation enthalpy (kJ/mol)
C-O	CCC(=O)C=[C]C(F)(F)F + hydroxyl radical ([OH])	502.5
C-H	CCC(=O)[C]=C(O)C(F)(F)F + hydrogen atom ([H])	490.1
C-F	CCC(=O)C=C(O)[C](F)F + fluorine atom ([F])	488.1
C-C	CC[C]=O + [CH]=C(O)C(F)(F)F	449.9
C-H	[CH2]CC(=O)C=C(O)C(F)(F)F + hydrogen atom ([H])	426.1
O-H	CCC(=O)C=C([O])C(F)(F)F + hydrogen atom ([H])	406.0
C-H	C[CH]C(=O)C=C(O)C(F)(F)F + hydrogen atom ([H])	378.4
C-C	ethyl radical ([CH2]C) + O=[C]C=C(O)C(F)(F)F	376.0
C-C	methyl radical ([CH3]) + [CH2]C(=O)C=C(O)C(F)(F)F	352.9

C#CC(C)CCN(C)C:

bond	radicals formed	bond dissociation enthalpy (kJ/mol)
C-H	[C]#CC(C)CCN(C)C + hydrogen atom ([H])	556.9
C-C	[C]#C + C[CH]CCN(C)C	516.2
C-H	C#CC([CH2])CCN(C)C + hydrogen atom ([H])	425.1
C-H	C#CC(C)[CH]CN(C)C + hydrogen atom ([H])	414.1
C-H	C#CC(C)CCN([CH2])C + hydrogen atom ([H])	388.3
C-H	C#CC(C)C[CH]N(C)C + hydrogen atom ([H])	383.2
C-H	C#C[C](C)CCN(C)C + hydrogen atom ([H])	360.6
C-C	C#CC([CH2])C + [CH2]N(C)C	342.9
C-N	C#CC(C)C[CH2] + C[N]C	329.9
C-C	C#C[CH]CCN(C)C + methyl radical ([CH3])	325.5
C-C	C#C[CH]C + [CH2]CN(C)C	322.2
C-N	C#CC(C)CC[N]C + methyl radical ([CH3])	320.9

CSc1nc2ccc(F)cc2[nH]1:

bond	radicals formed	bond dissociation enthalpy (kJ/mol)
C-F	CSc1nc2cc[c]cc2[nH]1 + fluorine atom ([F])	528.2
C-H	CSc1nc2ccc(F)[c]c2[nH]1 + hydrogen atom ([H])	485.9
C-H	CSc1nc2c[c]c(F)cc2[nH]1 + hydrogen atom ([H])	483.3
C-H	CSc1nc2[c]cc(F)cc2[nH]1 + hydrogen atom ([H])	480.5
C-H	[CH2]Sc1nc2ccc(F)cc2[nH]1 + hydrogen atom ([H])	401.7
N-H	CSC1=Nc2ccc(F)cc2[N]1 + hydrogen atom ([H])	387.3
C-S	C[S] + Fc1ccc2n[c][nH]c2c1	386.3
C-S	methyl radical ([CH3]) + Fc1ccc2nc([S])[nH]c2c1	281.7